Electron affinities of radicals (computed, isolated molecules, 298.15 K, ±2 kJ/mol):

radical: anion | electron affinity (kJ/mol)
[O]CCc1cc(-c2ccc(Cl)cc2)[nH]n1: [O-]CCc1cc(-c2ccc(Cl)cc2)[nH]n1 | 208
OCCC1=N[N]C(c2ccc(Cl)cc2)=C1: OCCc1cc(-c2ccc(Cl)cc2)[n-]n1 | 323
C=C[C](OC=CCN)S(C)(=O)=O: C=C[C-](OC=CCN)S(C)(=O)=O | 211
C=CC(OC=CC[NH])S(C)(=O)=O: C=CC(OC=CC[NH-])S(C)(=O)=O | 124
[CH2]S(=O)(=O)C(C=C)OC=CCN: C=CC(OC=CCN)S([CH2-])(=O)=O | 252
COC(=O)[C](C#N)CCO: COC(=O)[C-](C#N)CCO | 272
CC(C)(C)COC(=O)[CH]C(N)=O: CC(C)(C)COC(=O)[CH-]C(N)=O | 264
CC(C)(C)COC(=O)CC([NH])=O: CC(C)(C)COC(=O)CC([NH-])=O | 299